# Electron affinities of radicals, computed (isolated molecules, 298.15 K, machine-learned potential, ±0.02 eV)

radical: anion; electron affinity (eV)
[CH2]C(=O)OC(=O)CC1CO1: [CH2-]C(=O)OC(=O)CC1CO1; 2.666
CC(=O)OC(=O)[CH]C1CO1: CC(=O)OC(=O)[CH-]C1CO1; 2.673
[CH2]C(=O)OC(=O)CCCO: [CH2-]C(=O)OC(=O)CCCO; 2.901
CC(=O)OC(=O)[CH]CCO: CC(=O)OC(=O)[CH-]CCO; 2.578
[CH2]C(=O)OC(=O)CCN: [CH2-]C(=O)OC(=O)CCN; 2.575
CC(=O)OC(=O)[CH]CN: CC(=O)OC(=O)[CH-]CN; 2.521
CC(=O)OC(=O)CC[NH]: CC(=O)OC(=O)CC[NH-]; 1.529
[CH2]C(=O)OC(=O)CCc1ccccc1: [CH2-]C(=O)OC(=O)CCc1ccccc1; 2.553
CC(=O)OC(=O)[CH]Cc1ccccc1: CC(=O)OC(=O)[CH-]Cc1ccccc1; 2.583
[CH2]C(=O)OC(=O)CCl: [CH2-]C(=O)OC(=O)CCl; 2.800
CC(=O)OC(=O)[CH]Cl: CC(=O)OC(=O)[CH-]Cl; 2.646
[CH2]C(=O)OC(=O)CN: [CH2-]C(=O)OC(=O)CN; 2.629
CC(=O)OC(=O)[CH]N: CC(=O)OC(=O)[CH-]N; 1.716